Distorted molecules, calculated positions (Å) and forces (eV/Å, ±0.009). Atoms in the order of the SMILES, hydrogens last

C#C[C@@H](C#N)CCCl:

Energy above the relaxed shape: 1.213 eV

atom x y z Fx Fy Fz
C1 -0.488 0.675 2.887 -3.089 0.324 11.525
C2 -0.196 0.625 1.810 4.350 -0.665 -11.529
C3 0.317 0.528 0.414 -6.119 2.035 -1.404
C4 1.675 0.525 0.147 2.491 -0.793 0.596
N5 2.809 0.339 0.031 0.240 0.232 -0.333
C6 -0.483 -0.633 -0.325 -0.091 0.819 -1.074
C7 -0.235 -0.722 -1.869 1.190 2.663 2.375
Cl8 -0.843 0.804 -2.738 0.430 -1.317 0.703
H9 -0.717 0.664 3.939 -0.015 0.118 -0.649
H10 -0.136 1.466 -0.135 0.952 -1.312 0.975
H11 -0.136 -1.520 0.153 0.048 -1.055 0.055
H12 -1.564 -0.532 -0.199 0.280 0.225 0.555
H13 -0.641 -1.571 -2.299 -0.968 -1.321 -0.864
H14 0.844 -0.728 -1.911 0.302 0.048 -0.931

Bond to hydrogen, length, relaxed length, force on H away from its neighbour:
C1–H9 1.077 1.062 -0.632
C3–H10 1.177 1.092 -1.866
C6–H11 1.066 1.091 0.918
C6–H12 1.093 1.089 -0.192
C7–H13 1.035 1.085 1.823
C7–H14 1.080 1.086 0.338

CC(=O)C[C@@H]1C(=O)OC[C@@H]1c1ccc(C)cc1:

Energy above the relaxed shape: 1.753 eV

atom x y z Fx Fy Fz
C1 2.664 -0.736 -2.067 2.271 -0.682 -2.039
C2 2.081 -1.431 -0.945 -1.088 -0.465 2.965
O3 2.659 -1.702 0.121 -0.494 0.389 -2.009
C4 0.582 -1.727 -1.086 1.841 -2.426 0.680
C5 0.053 -2.282 0.216 -3.723 1.167 1.042
C6 -1.485 -2.681 0.050 1.160 -0.015 0.656
O7 -1.980 -3.160 -0.927 -0.313 0.168 0.308
O8 -2.181 -2.418 1.223 0.216 -0.579 -1.250
C9 -1.317 -1.847 2.241 0.645 1.070 -4.772
C10 -0.156 -1.207 1.381 0.959 -2.662 0.766
C11 -0.344 0.174 0.896 1.148 1.026 0.856
C12 -1.586 0.668 0.492 2.725 -0.865 0.403
C13 -1.704 1.904 -0.019 -4.129 0.335 -0.846
C14 -0.681 2.756 -0.041 2.473 3.849 -0.693
C15 -0.821 4.202 -0.537 -1.609 -2.232 -1.065
C16 0.550 2.399 0.446 2.645 -3.035 1.078
C17 0.774 1.036 0.921 -4.875 2.775 -2.133
H18 3.770 -0.661 -1.961 -0.772 -0.213 -0.191
H19 2.387 -1.257 -3.025 0.401 0.399 0.857
H20 2.303 0.254 -2.179 -0.653 0.985 0.175
H21 0.065 -0.911 -1.501 -0.765 1.169 -0.134
H22 0.498 -2.526 -1.832 -0.010 0.030 -0.094
H23 0.532 -3.170 0.648 0.281 0.377 -0.507
H24 -0.997 -2.626 2.821 0.892 -1.645 1.810
H25 -1.913 -1.132 2.686 -0.892 1.333 1.414
H26 0.763 -1.374 1.948 0.008 0.941 0.189
H27 -2.332 -0.015 0.528 -2.631 -1.604 -0.044
H28 -2.721 2.233 -0.384 1.278 -0.299 0.374
H29 -1.519 4.237 -1.396 -0.245 0.173 0.900
H30 -1.062 4.817 0.275 -0.921 1.009 0.943
H31 0.034 4.601 -0.955 2.257 0.411 -0.599
H32 1.489 2.994 0.431 -1.220 0.119 -0.120
H33 1.672 0.704 1.216 3.141 -1.006 1.079

Bond to hydrogen, length, relaxed length, force on H away from its neighbour:
C1–H18 1.114 1.085 -0.799
C1–H19 1.125 1.090 -1.013
C1–H20 1.060 1.090 1.124
C4–H21 1.051 1.092 1.336
C4–H22 1.096 1.093 0.043
C5–H23 1.098 1.093 -0.382
C9–H24 1.023 1.090 2.559
C9–H25 1.032 1.087 2.049
C10–H26 1.093 1.088 -0.039
C12–H27 1.012 1.083 3.020
C13–H28 1.129 1.084 -1.359
C15–H29 1.107 1.088 -0.538
C15–H30 1.047 1.091 1.536
C15–H31 1.032 1.089 2.271
C16–H32 1.112 1.083 -0.965
C17–H33 1.002 1.083 3.467

C=C[C@@H](Br)Cc1cccs1:

Energy above the relaxed shape: 9.077 eV

atom x y z Fx Fy Fz
C1 -2.330 -1.383 -0.151 0.472 0.439 -1.067
C2 -1.855 -0.542 -1.080 1.486 3.653 2.730
C3 -0.442 -0.450 -1.511 -2.746 -9.444 -4.284
Br4 -0.865 -0.303 -3.663 0.620 0.061 1.147
C5 0.583 0.433 -1.150 -5.224 5.370 -23.963
C6 0.828 0.469 -0.026 8.118 0.708 27.669
C7 0.645 1.365 1.328 -6.520 2.423 -16.773
C8 1.146 0.921 2.341 4.644 -5.333 7.164
C9 1.823 -0.337 2.193 2.494 0.425 1.073
S10 2.100 -0.964 0.591 -2.967 2.972 0.950
H11 -3.138 -1.233 0.533 -0.469 0.189 -0.236
H12 -1.774 -2.260 -0.116 0.539 -1.863 0.558
H13 -2.043 0.513 -0.972 -1.917 0.500 -0.351
H14 -0.091 -1.584 -1.492 -0.048 2.090 -0.181
H15 1.402 0.448 -1.984 -1.130 -0.120 1.215
H16 -0.115 1.421 -1.467 1.946 -0.975 0.759
H17 -0.079 2.201 0.930 1.644 -1.226 1.869
H18 1.068 1.545 3.169 0.353 0.122 2.084
H19 2.656 -0.612 2.892 -1.295 0.009 -0.364

Bond to hydrogen, length, relaxed length, force on H away from its neighbour:
C1–H11 1.069 1.080 0.230
C1–H12 1.039 1.081 1.880
C2–H13 1.077 1.084 0.789
C3–H14 1.187 1.087 -2.013
C5–H15 1.169 1.090 -1.660
C5–H16 1.251 1.091 -2.049
C7–H17 1.175 1.080 -2.518
C8–H18 1.040 1.079 1.706
C9–H19 1.122 1.076 -1.191

FCc1cc(-c2ccc(C(F)(F)F)cc2)n[nH]1:

Energy above the relaxed shape: 0.694 eV

atom x y z Fx Fy Fz
F1 0.878 -0.944 -5.334 -5.573 -4.016 -7.048
C2 1.573 -0.446 -4.466 4.483 3.173 5.403
C3 0.816 -0.444 -3.182 0.351 0.310 0.680
C4 1.137 -0.015 -1.916 -0.106 -0.023 0.063
C5 -0.015 -0.287 -1.140 0.046 0.018 0.007
C6 -0.235 -0.032 0.288 -0.038 -0.010 -0.021
C7 -1.445 -0.388 0.890 0.006 0.001 0.033
C8 -1.654 -0.151 2.240 -0.043 -0.014 -0.020
C9 -0.654 0.444 3.004 0.002 -0.015 0.019
C10 -0.895 0.740 4.452 -0.003 0.010 -0.005
F11 0.237 0.706 5.166 -0.007 -0.002 0.000
F12 -1.425 1.961 4.629 -0.002 0.004 0.004
F13 -1.744 -0.131 5.009 0.005 0.000 0.003
C14 0.552 0.805 2.417 0.006 -0.001 -0.008
C15 0.757 0.566 1.066 0.043 0.014 -0.014
N16 -0.972 -0.843 -1.883 -0.068 -0.016 0.067
N17 -0.442 -0.926 -3.111 0.071 -0.005 -0.132
H18 2.484 -1.037 -4.389 0.472 0.194 0.480
H19 1.824 0.566 -4.780 0.395 0.378 0.438
H20 2.065 0.427 -1.601 -0.007 -0.007 -0.012
H21 -2.212 -0.854 0.290 0.002 0.004 -0.001
H22 -2.589 -0.434 2.702 0.021 0.005 -0.007
H23 1.328 1.262 3.012 0.006 0.005 0.006
H24 1.700 0.846 0.617 -0.021 -0.008 0.010
H25 -0.974 -1.319 -3.866 -0.039 -0.001 0.053

Bond to hydrogen, length, relaxed length, force on H away from its neighbour:
C2–H18 1.089 1.089 0.324
C2–H19 1.089 1.089 0.316
C4–H20 1.075 1.075 -0.012
C7–H21 1.080 1.080 -0.003
C8–H22 1.081 1.081 -0.022
C14–H23 1.079 1.079 0.010
C15–H24 1.081 1.081 -0.025
N17–H25 1.004 1.004 -0.019